Computed effects of one substituent (isolated molecules, 298.15 K, ±2 kJ/mol)

Bond dissociation enthalpy

substituent	molecule	product	bond dissociation enthalpy (kJ/mol)
tert-butyl	CC(C)(C)N1CCN(C(N)=O)CC1	CC(C)(C)N1C[CH]N(C(N)=O)CC1 + [H]	389
methoxy	CON1CCN(C(N)=O)CC1	CON1C[CH]N(C(N)=O)CC1 + [H]	386
methylthio	CSN1CCN(C(N)=O)CC1	CSN1C[CH]N(C(N)=O)CC1 + [H]	400
methoxycarbonyl	COC(=O)N1CCN(C(N)=O)CC1	COC(=O)N1C[CH]N(C(N)=O)CC1 + [H]	392
ethyl	CCN1CCN(C(N)=O)CC1	CCN1C[CH]N(C(N)=O)CC1 + [H]	404
vinyl	C=CN1CCN(C(N)=O)CC1	C=CN1C[CH]N(C(N)=O)CC1 + [H]	389
isopropyl	CC(C)N1CCN(C(N)=O)CC1	CC(C)N1C[CH]N(C(N)=O)CC1 + [H]	390
methyl	CN1CCN(C(N)=O)CC1	CN1C[CH]N(C(N)=O)CC1 + [H]	390
acetoxy	CC(=O)ON1CCN(C(N)=O)CC1	CC(=O)ON1C[CH]N(C(N)=O)CC1 + [H]	393
H	NC(=O)N1CCNCC1	NC(=O)N1[CH]CNCC1 + [H]	388
amino	NC(=O)N1CCN(N)CC1	NC(=O)N1[CH]CN(N)CC1 + [H]	396
formyl	NC(=O)N1CCN(C=O)CC1	NC(=O)N1[CH]CN(C=O)CC1 + [H]	395
cyclopropyl	NC(=O)N1CCN(C2CC2)CC1	NC(=O)N1[CH]CN(C2CC2)CC1 + [H]	395
fluoro	NC(=O)N1CCN(F)CC1	NC(=O)N1[CH]CN(F)CC1 + [H]	391
dimethylamino	CN(C)N1CCN(C(N)=O)CC1	CN(C)N1C[CH]N(C(N)=O)CC1 + [H]	395
aminomethyl	NCN1CCN(C(N)=O)CC1	NCN1C[CH]N(C(N)=O)CC1 + [H]	390
cyano	N#CN1CCN(C(N)=O)CC1	N#CN1C[CH]N(C(N)=O)CC1 + [H]	390
phenyl	NC(=O)N1CCN(c2ccccc2)CC1	NC(=O)N1[CH]CN(c2ccccc2)CC1 + [H]	394
hydroxy	NC(=O)N1CCN(O)CC1	NC(=O)N1[CH]CN(O)CC1 + [H]	391
chloro	NC(=O)N1CCN(Cl)CC1	NC(=O)N1[CH]CN(Cl)CC1 + [H]	387

Deprotonation enthalpy

substituent	molecule	product	deprotonation enthalpy (kJ/mol)
methylsulfonyl	CS(=O)(=O)C1CCN(Cc2ccccc2)C1	CS(=O)(=O)[C-]1CCN(Cc2ccccc2)C1	1537
nitro	O=[N+]([O-])C1CCN(Cc2ccccc2)C1	O=[N+]([O-])[C-]1CCN(Cc2ccccc2)C1	1473
carboxy	O=C(O)C1CCN(Cc2ccccc2)C1	O=C(O)[C-]1CCN(Cc2ccccc2)C1	1527
formyl	O=CC1CCN(Cc2ccccc2)C1	O=C[C-]1CCN(Cc2ccccc2)C1	1513
acetyl	CC(=O)C1CCN(Cc2ccccc2)C1	CC(=O)[C-]1CCN(Cc2ccccc2)C1	1523
cyano	N#CC1CCN(Cc2ccccc2)C1	N#C[C-]1CCN(Cc2ccccc2)C1	1551
methoxycarbonyl	COC(=O)C1CCN(Cc2ccccc2)C1	COC(=O)[C-]1CCN(Cc2ccccc2)C1	1540
carbamoyl	NC(=O)C1CCN(Cc2ccccc2)C1	NC(=O)[C-]1CCN(Cc2ccccc2)C1	1563

Proton affinity

substituent	molecule	product	proton affinity (kJ/mol)
chloro	CC#CCC(Cl)OC(C)=O	CC#CCC(Cl)OC(C)=[OH+]	813
acetyl	CC#CCC(OC(C)=O)C(C)=O	CC#CCC(OC(C)=[OH+])C(C)=O	861
trifluoromethoxy	CC#CCC(OC(C)=O)OC(F)(F)F	CC#CCC(OC(C)=[OH+])OC(F)(F)F	832
methyl	CC#CCC(C)OC(C)=O	CC#CCC(C)OC(C)=[OH+]	867
methoxy	CC#CCC(OC)OC(C)=O	CC#CCC(OC)OC(C)=[OH+]	861
hydroxy	CC#CCC(O)OC(C)=O	CC#CCC(O)OC(C)=[OH+]	844